# Conformers (computed, gas phase, atoms numbered as in the SMILES, hydrogens last, ±0.4 kJ/mol)

## COC(=O)C[C@H](C)COC(C)=O

| conformer | shape | relative energy (kJ/mol) |
| --- | --- | --- |
| 1 | C1-O2-C3-O4 -1°; O2-C3-C5-C6 -139°; C3-C5-C6-C7 -167°; C5-C6-C8-O9 -59°; C6-C8-O9-C10 -82° | 0.0 |
| 2 | C1-O2-C3-O4 4°; O2-C3-C5-C6 60°; C3-C5-C6-C7 -174°; C5-C6-C8-O9 -61°; C6-C8-O9-C10 161° | 3.5 |
| 3 | C1-O2-C3-O4 1°; O2-C3-C5-C6 -161°; C3-C5-C6-C7 -172°; C5-C6-C8-O9 59°; C6-C8-O9-C10 176° | 3.9 |
| 4 | C1-O2-C3-O4 1°; O2-C3-C5-C6 -167°; C3-C5-C6-C7 -168°; C5-C6-C8-O9 -175°; C6-C8-O9-C10 -177° | 5.2 |
| 5 | C1-O2-C3-O4 -1°; O2-C3-C5-C6 161°; C3-C5-C6-C7 -69°; C5-C6-C8-O9 -176°; C6-C8-O9-C10 -179° | 5.5 |

## COB(O)[C@H]1N[C@](C(=O)Nc2ccncc2)(N(C)C)[C@]1(C)NN

| conformer | shape | relative energy (kJ/mol) |
| --- | --- | --- |
| 1 | C1-O2-B3-O4 -2°; O2-B3-O4-H27 1°; O2-B3-C5-N6 177°; N6-C7-C8-O9 176°; C7-C8-N10-C11 173°; hydrogen bond N10-H···N6 2.00 Å | 0.0 |
| 2 | C1-O2-B3-O4 0°; O2-B3-O4-H27 179°; O2-B3-C5-N6 172°; N6-C7-C8-O9 6°; C7-C8-N10-C11 -178°; hydrogen bond O4-H···N6 2.13 Å | 12.6 |
| 3 | C1-O2-B3-O4 -1°; O2-B3-O4-H27 173°; O2-B3-C5-N6 -25°; N6-C7-C8-O9 -16°; C7-C8-N10-C11 179° | 15.6 |
| 4 | C1-O2-B3-O4 172°; O2-B3-O4-H27 -177°; O2-B3-C5-N6 -175°; N6-C7-C8-O9 160°; C7-C8-N10-C11 -173°; hydrogen bond O4-H···N6 2.23 Å; hydrogen bond N10-H···N6 2.13 Å | 16.5 |

## COB(O)[C@H]1N[C@@](C(=O)Nc2ccncc2)(N(C)C)[C@]1(C)NN

| conformer | shape | relative energy (kJ/mol) |
| --- | --- | --- |
| 1 | C1-O2-B3-O4 0°; O2-B3-O4-H27 177°; O2-B3-C5-N6 179°; N6-C7-C8-O9 28°; C7-C8-N10-C11 178°; hydrogen bond O4-H···N6 2.20 Å; hydrogen bond N6-H···O9 2.20 Å | 0.0 |
| 2 | C1-O2-B3-O4 -179°; O2-B3-O4-H27 179°; O2-B3-C5-N6 177°; N6-C7-C8-O9 22°; C7-C8-N10-C11 -179°; hydrogen bond O4-H···N6 2.13 Å; hydrogen bond N6-H···O9 2.14 Å | 11.4 |
| 3 | C1-O2-B3-O4 0°; O2-B3-O4-H27 -1°; O2-B3-C5-N6 -6°; N6-C7-C8-O9 -174°; C7-C8-N10-C11 178°; hydrogen bond N10-H···N6 1.99 Å; hydrogen bond N23-H···O9 2.16 Å | 15.5 |
| 4 | C1-O2-B3-O4 -1°; O2-B3-O4-H27 178°; O2-B3-C5-N6 -175°; N6-C7-C8-O9 117°; C7-C8-N10-C11 177°; hydrogen bond O4-H···N6 2.14 Å | 32.4 |
| 5 | C1-O2-B3-O4 -2°; O2-B3-O4-H27 0°; O2-B3-C5-N6 -174°; N6-C7-C8-O9 29°; C7-C8-N10-C11 -175° | 37.1 |

## COB(O)[C@H]1N[C@@](C(=O)Nc2ccncc2)(N(C)C)[C@@]1(C)NN

| conformer | shape | relative energy (kJ/mol) |
| --- | --- | --- |
| 1 | C1-O2-B3-O4 0°; O2-B3-O4-H27 169°; O2-B3-C5-N6 148°; N6-C7-C8-O9 19°; C7-C8-N10-C11 180°; hydrogen bond O4-H···N17 1.83 Å | 0.0 |
| 2 | C1-O2-B3-O4 -2°; O2-B3-O4-H27 180°; O2-B3-C5-N6 178°; N6-C7-C8-O9 12°; C7-C8-N10-C11 179°; hydrogen bond O4-H···N6 2.12 Å; hydrogen bond N6-H···O9 2.15 Å; hydrogen bond N23-H···O2 2.20 Å | 2.3 |
| 3 | C1-O2-B3-O4 -180°; O2-B3-O4-H27 1°; O2-B3-C5-N6 166°; N6-C7-C8-O9 -7°; C7-C8-N10-C11 176° | 32.3 |
| 4 | C1-O2-B3-O4 -8°; O2-B3-O4-H27 1°; O2-B3-C5-N6 135°; N6-C7-C8-O9 -8°; C7-C8-N10-C11 178° | 36.6 |